Calculated positions (Å) and forces (kJ/mol/Å, ±0.9), a distorted molecule. Atoms in the order of the SMILES, hydrogens last

# COC/N=C(\CSC)OC

Energy above the relaxed shape: 97.3 kJ/mol

C1: at (-2.615, -1.931, -0.826); force (0.0, -3.1, 0.0)
O2: at (-1.354, -1.685, -1.418); force (0.5, 1.0, -0.1)
C3: at (-0.296, -1.823, -0.498); force (-1.2, 1.2, -1.5)
N4: at (-0.297, -0.801, 0.538); force (0.3, 0.2, -0.1)
C5: at (-0.003, 0.380, 0.176); force (-2.4, -4.1, 0.5)
C6: at (0.365, 0.885, -1.190); force (0.9, 7.9, 4.8)
S7: at (2.117, 0.635, -1.571); force (24.6, -1.1, -3.0)
C8: at (2.871, 1.701, -0.331); force (354.9, -18.2, -71.0)
O9: at (0.025, 1.385, 1.072); force (1.6, 3.1, -1.5)
C10: at (-0.269, 1.015, 2.419); force (-2.1, 0.0, 2.0)
H11: at (-2.834, -1.209, -0.038); force (-0.4, 0.8, 0.5)
H12: at (-2.651, -2.939, -0.401); force (0.1, 1.6, -0.5)
H13: at (-3.358, -1.847, -1.614); force (0.4, 0.1, 0.4)
H14: at (-0.371, -2.791, 0.003); force (0.6, -0.9, 0.2)
H15: at (0.622, -1.794, -1.086); force (-0.1, -0.6, 0.3)
H16: at (-0.186, 0.337, -1.950); force (1.0, -0.8, -0.8)
H17: at (0.126, 1.944, -1.263); force (-1.2, -0.7, -0.2)
H18: at (4.264, 1.667, -0.573); force (-434.3, 12.3, 77.2)
H19: at (2.512, 2.722, -0.433); force (26.5, 4.7, -6.8)
H20: at (2.673, 1.340, 0.674); force (28.8, -3.1, -1.1)
H21: at (-0.180, 1.930, 2.995); force (0.0, -0.4, -0.5)
H22: at (0.433, 0.262, 2.768); force (0.9, -0.2, 0.7)
H23: at (-1.275, 0.609, 2.489); force (0.6, 0.2, 0.2)

Bond to hydrogen, length, relaxed length, force on H away from its neighbour:
C1–H11 1.091 1.091 1.0
C1–H12 1.095 1.095 -1.7
C1–H13 1.086 1.086 -0.6
C3–H14 1.093 1.093 0.8
C3–H15 1.091 1.091 -0.3
C6–H16 1.087 1.087 0.5
C6–H17 1.088 1.088 -0.4
C8–H18 1.414 1.088 -441.3
C8–H19 1.087 1.087 -3.7
C8–H20 1.086 1.086 -5.2
C10–H21 1.085 1.085 -0.6
C10–H22 1.087 1.087 0.9
C10–H23 1.087 1.087 -0.6